## Computed enthalpies of isomers (isolated molecules, 298.15 K)

### C11H21NO3S (±0.3 kcal/mol)

isomer: enthalpy above the lowest of these (kcal/mol)
CC(=O)NCS[C@@H]1CCOC[C@@H]1[C@H](C)CO: 3.4
CC(=O)NCS[C@@H]1CCOC[C@H]1[C@@H](C)CO: 2.0
CC(=O)NCS[C@@H]1CCOC[C@@H]1[C@@H](C)CO: 1.7
CC(=O)NCS[C@@H]1CCOC[C@H]1[C@H](C)CO: 0.0

### C9H13BF2O5 (±0.3 kcal/mol)

OB(O)/C=C/[C@@H]1C[C@@H]2OCO[C@]2(O)[C@H]1C(F)F: 1.9
OB(O)/C=C/[C@@H]1C[C@H]2OCO[C@@]2(O)[C@@H]1C(F)F: 1.6
OB(O)/C=C/[C@@H]1C[C@@H]2OCO[C@]2(O)[C@@H]1C(F)F: 0.0

### C11H11Br (±0.5 kcal/mol)

C#CCC[C@@H](Br)c1ccccc1: 0.2
C#CC[C@@H](Br)Cc1ccccc1: 0.0